Calculated positions (Å), molecules relaxed and distorted. Atoms in the order of the SMILES, hydrogens last

## N#Cc1ccc(/C=C/C=C/C(=O)O)cc1

Relaxed:
N1: at (-0.972, 6.008, -2.487)
C2: at (-0.729, 4.995, -1.984)
C3: at (-0.429, 3.740, -1.359)
C4: at (-0.998, 2.560, -1.851)
C5: at (-0.712, 1.351, -1.244)
C6: at (0.143, 1.288, -0.135)
C7: at (0.469, 0.037, 0.546)
C8: at (0.003, -1.189, 0.245)
C9: at (0.388, -2.359, 0.995)
C10: at (-0.055, -3.599, 0.729)
C11: at (0.386, -4.730, 1.562)
O12: at (1.139, -4.666, 2.501)
O13: at (-0.162, -5.891, 1.147)
C14: at (0.706, 2.476, 0.340)
C15: at (0.427, 3.695, -0.260)
H16: at (-1.660, 2.603, -2.703)
H17: at (-1.159, 0.450, -1.639)
H18: at (1.156, 0.126, 1.381)
H19: at (-0.686, -1.334, -0.579)
H20: at (1.072, -2.231, 1.827)
H21: at (-0.738, -3.805, -0.082)
H22: at (0.174, -6.574, 1.741)
H23: at (1.369, 2.442, 1.194)
H24: at (0.866, 4.607, 0.116)

9.036 eV higher:
N1: at (-1.046, 5.891, -2.591)
C2: at (-0.564, 5.041, -2.031)
C3: at (-0.292, 3.668, -1.283)
C4: at (-1.084, 2.503, -1.859)
C5: at (-0.729, 1.353, -1.216)
C6: at (0.145, 1.310, 0.026)
C7: at (0.417, -0.078, 0.640)
C8: at (-0.090, -1.185, 0.268)
C9: at (0.327, -2.368, 1.098)
C10: at (-0.225, -3.640, 0.684)
C11: at (0.487, -4.771, 1.716)
O12: at (1.163, -4.752, 2.523)
O13: at (-0.249, -5.773, 1.080)
C14: at (0.799, 2.414, 0.119)
C15: at (0.436, 3.687, -0.177)
H16: at (-1.695, 2.677, -2.589)
H17: at (-1.015, 0.476, -1.453)
H18: at (1.065, 0.190, 1.462)
H19: at (-0.451, -1.305, -0.634)
H20: at (0.973, -2.226, 1.871)
H21: at (-0.697, -3.817, -0.235)
H22: at (0.106, -6.643, 1.706)
H23: at (1.502, 2.501, 1.085)
H24: at (0.708, 4.515, -0.070)

## N#Cc1ccc([C@@H]2O[C@H]2C#N)cc1

7.324 eV higher:
N1: at (-3.889, 2.722, 1.859)
C2: at (-2.792, 1.962, 1.547)
C3: at (-1.789, 1.558, 0.884)
C4: at (-1.972, 0.650, -0.123)
C5: at (-0.878, 0.081, -0.807)
C6: at (0.351, 0.163, -0.242)
C7: at (1.492, -0.472, -0.691)
O8: at (1.509, -1.020, -2.097)
C9: at (1.581, -2.000, -1.070)
C10: at (2.837, -2.822, -0.985)
N11: at (3.758, -3.320, -0.840)
C12: at (0.637, 1.039, 1.057)
C13: at (-0.652, 1.610, 1.469)
H14: at (-2.867, 0.592, -0.818)
H15: at (-0.996, -0.586, -1.678)
H16: at (2.521, -0.239, -0.404)
H17: at (0.581, -2.605, -0.931)
H18: at (1.372, 0.948, 1.499)
H19: at (-0.427, 2.202, 2.460)

Relaxed:
N1: at (-3.919, 2.559, 1.951)
C2: at (-2.991, 2.039, 1.493)
C3: at (-1.843, 1.393, 0.924)
C4: at (-1.977, 0.639, -0.244)
C5: at (-0.867, 0.015, -0.792)
C6: at (0.379, 0.140, -0.179)
C7: at (1.570, -0.540, -0.742)
O8: at (1.479, -1.007, -2.085)
C9: at (1.539, -1.983, -1.052)
C10: at (2.756, -2.766, -0.985)
N11: at (3.724, -3.393, -0.909)
C12: at (0.510, 0.902, 0.980)
C13: at (-0.596, 1.525, 1.537)
H14: at (-2.945, 0.553, -0.715)
H15: at (-0.956, -0.553, -1.707)
H16: at (2.534, -0.117, -0.483)
H17: at (0.624, -2.532, -0.877)
H18: at (1.479, 1.009, 1.448)
H19: at (-0.501, 2.116, 2.436)

## CS(=O)(=O)[C@@H]1C[C@@H]1/C=C/B(O)O

Relaxed:
C1: at (-1.721, 1.879, 0.085)
S2: at (-0.041, 2.384, -0.103)
O3: at (0.421, 1.915, -1.379)
O4: at (0.045, 3.776, 0.221)
C5: at (0.794, 1.494, 1.159)
C6: at (2.153, 0.943, 0.854)
C7: at (1.013, -0.010, 1.083)
C8: at (0.485, -0.826, -0.027)
C9: at (-0.109, -2.017, 0.138)
B10: at (-0.662, -2.878, -1.036)
O11: at (-0.638, -2.500, -2.350)
O12: at (-1.215, -4.084, -0.731)
H13: at (-1.790, 0.806, -0.075)
H14: at (-2.286, 2.420, -0.671)
H15: at (-2.061, 2.154, 1.080)
H16: at (0.613, 1.924, 2.133)
H17: at (2.489, 1.049, -0.167)
H18: at (2.907, 1.044, 1.618)
H19: at (0.971, -0.491, 2.052)
H20: at (0.609, -0.397, -1.015)
H21: at (-0.207, -2.402, 1.149)
H22: at (-0.244, -1.642, -2.504)
H23: at (-1.529, -4.540, -1.515)

0.964 eV higher:
C1: at (-1.739, 1.886, 0.074)
S2: at (-0.068, 2.389, -0.115)
O3: at (0.393, 1.859, -1.381)
O4: at (0.043, 3.856, 0.266)
C5: at (0.786, 1.456, 1.161)
C6: at (2.111, 0.984, 0.857)
C7: at (1.001, -0.057, 1.057)
C8: at (0.487, -0.857, -0.053)
C9: at (-0.136, -2.035, 0.108)
B10: at (-0.623, -2.934, -1.023)
O11: at (-0.675, -2.543, -2.388)
O12: at (-1.227, -4.112, -0.706)
H13: at (-1.796, 0.824, -0.069)
H14: at (-2.235, 2.411, -0.695)
H15: at (-2.092, 2.225, 1.068)
H16: at (0.607, 1.956, 2.125)
H17: at (2.611, 1.124, -0.212)
H18: at (2.843, 1.030, 1.678)
H19: at (0.928, -0.390, 2.006)
H20: at (0.661, -0.361, -0.992)
H21: at (-0.238, -2.359, 1.145)
H22: at (-0.202, -1.653, -2.461)
H23: at (-1.522, -4.490, -1.515)

## N[C@@H](Oc1ccccc1)C(=O)NCCF

Relaxed:
N1: at (2.833, -0.148, -1.085)
C2: at (1.538, 0.018, -1.656)
O3: at (0.668, -1.087, -1.425)
C4: at (0.319, -1.423, -0.139)
C5: at (0.731, -0.750, 1.007)
C6: at (0.252, -1.170, 2.247)
C7: at (-0.615, -2.248, 2.355)
C8: at (-1.010, -2.919, 1.200)
C9: at (-0.547, -2.510, -0.040)
C10: at (0.912, 1.332, -1.153)
O11: at (1.599, 2.220, -0.674)
N12: at (-0.419, 1.413, -1.343)
C13: at (-1.196, 2.500, -0.790)
C14: at (-1.920, 2.073, 0.462)
F15: at (-2.820, 1.066, 0.135)
H16: at (3.489, -0.550, -1.735)
H17: at (3.173, 0.745, -0.752)
H18: at (1.548, 0.066, -2.747)
H19: at (1.426, 0.072, 0.958)
H20: at (0.576, -0.646, 3.136)
H21: at (-0.977, -2.565, 3.322)
H22: at (-1.683, -3.762, 1.264)
H23: at (-0.846, -3.017, -0.946)
H24: at (-0.896, 0.564, -1.602)
H25: at (-1.916, 2.847, -1.529)
H26: at (-0.507, 3.310, -0.560)
H27: at (-1.228, 1.667, 1.199)
H28: at (-2.484, 2.902, 0.889)

6.209 eV higher:
N1: at (2.762, -0.030, -1.061)
C2: at (1.513, 0.164, -1.617)
O3: at (0.612, -1.018, -1.525)
C4: at (0.318, -1.423, -0.120)
C5: at (0.716, -0.741, 1.070)
C6: at (0.184, -1.243, 2.307)
C7: at (-0.522, -2.359, 2.421)
C8: at (-1.047, -2.784, 1.325)
C9: at (-0.525, -2.522, -0.003)
C10: at (0.924, 1.369, -1.091)
O11: at (1.610, 2.207, -0.639)
N12: at (-0.385, 1.349, -1.314)
C13: at (-1.329, 2.567, -0.868)
C14: at (-1.828, 1.995, 0.491)
F15: at (-2.736, 1.046, 0.112)
H16: at (3.504, -0.488, -1.726)
H17: at (3.170, 0.721, -0.707)
H18: at (1.635, 0.036, -2.837)
H19: at (1.393, 0.003, 0.893)
H20: at (0.681, -0.500, 3.165)
H21: at (-0.965, -2.411, 3.327)
H22: at (-1.692, -3.906, 1.220)
H23: at (-0.810, -2.949, -0.896)
H24: at (-0.824, 0.557, -1.515)
H25: at (-1.765, 2.867, -1.625)
H26: at (-0.558, 3.362, -0.378)
H27: at (-1.183, 1.592, 1.197)
H28: at (-2.420, 2.788, 0.815)

## O=C=C/C=C\c1ccc(Cl)cc1

Relaxed:
O1: at (4.239, -1.208, -2.151)
C2: at (3.232, -0.838, -1.710)
C3: at (2.085, -0.420, -1.207)
C4: at (1.410, 0.767, -1.711)
C5: at (0.247, 1.225, -1.227)
C6: at (-0.491, 0.573, -0.119)
C7: at (-0.251, 0.933, 1.208)
C8: at (-0.933, 0.322, 2.253)
C9: at (-1.869, -0.661, 1.964)
Cl10: at (-2.729, -1.425, 3.259)
C11: at (-2.128, -1.041, 0.654)
C12: at (-1.437, -0.420, -0.380)
H13: at (1.674, -1.003, -0.397)
H14: at (1.888, 1.299, -2.522)
H15: at (-0.181, 2.118, -1.666)
H16: at (0.482, 1.699, 1.425)
H17: at (-0.746, 0.602, 3.278)
H18: at (-2.860, -1.808, 0.450)
H19: at (-1.631, -0.712, -1.402)

4.050 eV higher:
O1: at (4.264, -1.163, -2.258)
C2: at (3.261, -0.851, -1.579)
C3: at (2.125, -0.393, -1.211)
C4: at (1.399, 0.746, -1.829)
C5: at (0.351, 1.238, -1.211)
C6: at (-0.507, 0.577, -0.173)
C7: at (-0.267, 0.973, 1.101)
C8: at (-0.946, 0.349, 2.254)
C9: at (-1.858, -0.639, 1.992)
Cl10: at (-2.696, -1.403, 3.264)
C11: at (-2.111, -1.078, 0.631)
C12: at (-1.539, -0.526, -0.452)
H13: at (1.763, -0.891, -0.592)
H14: at (1.873, 1.253, -2.552)
H15: at (-0.194, 2.157, -1.734)
H16: at (0.448, 1.747, 1.493)
H17: at (-0.790, 0.493, 3.250)
H18: at (-2.855, -1.784, 0.461)
H19: at (-1.603, -0.687, -1.332)

## N/C=C\C=C\[N+](=O)[O-]

0.154 eV higher:
N1: at (-0.765, 0.624, -2.388)
C2: at (0.438, 0.110, -2.006)
C3: at (0.860, -0.237, -0.754)
C4: at (0.036, -0.132, 0.403)
C5: at (0.373, -0.514, 1.676)
N6: at (-0.536, -0.301, 2.744)
O7: at (-0.133, -0.696, 3.825)
O8: at (-1.600, 0.201, 2.544)
H9: at (-0.805, 1.100, -3.241)
H10: at (-1.408, 0.922, -1.694)
H11: at (1.184, 0.016, -2.819)
H12: at (1.842, -0.673, -0.630)
H13: at (-0.974, 0.290, 0.308)
H14: at (1.334, -0.905, 1.941)

Relaxed:
N1: at (-0.737, 0.614, -2.379)
C2: at (0.485, 0.133, -1.993)
C3: at (0.860, -0.234, -0.746)
C4: at (0.022, -0.103, 0.409)
C5: at (0.387, -0.470, 1.645)
N6: at (-0.518, -0.295, 2.756)
O7: at (-0.106, -0.668, 3.850)
O8: at (-1.621, 0.203, 2.561)
H9: at (-0.781, 1.110, -3.249)
H10: at (-1.373, 0.946, -1.678)
H11: at (1.182, 0.003, -2.809)
H12: at (1.851, -0.647, -0.625)
H13: at (-0.974, 0.313, 0.317)
H14: at (1.325, -0.908, 1.940)